# Bond dissociation enthalpies (computed, gas phase, 298.15 K, ±0.5 kcal/mol)

## O=C1CCC(O)CC1

bond	radicals formed	bond dissociation enthalpy (kcal/mol)
O-H	[O]C1CCC(=O)CC1 + [H]	106.4
C-H	O=C1C[CH]C(O)CC1 + [H]	99.1
C-O	O=C1CC[CH]CC1 + [OH]	96.1
C-H	O=C1CC[C](O)CC1 + [H]	94.9
C-H	O=C1[CH]CC(O)CC1 + [H]	92.1

## O=C1CCC(O)CC1C1CC1

bond	radicals formed	bond dissociation enthalpy (kcal/mol)
C-H	O=C1CCC(O)CC1C1[CH]C1 + [H]	108.8
O-H	[O]C1CCC(=O)C(C2CC2)C1 + [H]	106.4
C-H	O=C1CCC(O)CC1[C]1CC1 + [H]	106.2
C-H	O=C1CCC(O)[CH]C1C1CC1 + [H]	99.4
C-H	O=C1C[CH]C(O)CC1C1CC1 + [H]	99.2
C-O	O=C1CC[CH]CC1C1CC1 + [OH]	96.0
C-H	O=C1CC[C](O)CC1C1CC1 + [H]	94.8
C-H	O=C1[CH]CC(O)CC1C1CC1 + [H]	92.9
C-C	O=C1[CH]CC(O)CC1 + [CH]1CC1	90.5
C-H	O=C1CCC(O)C[C]1C1CC1 + [H]	86.0

## O=C1CCC(O)CC1CO

bond	radicals formed	bond dissociation enthalpy (kcal/mol)
O-H	[O]CC1CC(O)CCC1=O + [H]	107.1
O-H	[O]C1CCC(=O)C(CO)C1 + [H]	106.4
C-H	O=C1CCC(O)[CH]C1CO + [H]	100.4
C-H	O=C1C[CH]C(O)CC1CO + [H]	99.4
C-O	[CH2]C1CC(O)CCC1=O + [OH]	96.9
C-O	O=C1CC[CH]CC1CO + [OH]	96.1
C-H	O=C1CCC(O)CC1[CH]O + [H]	95.7
C-H	O=C1CC[C](O)CC1CO + [H]	95.1
C-H	O=C1[CH]CC(O)CC1CO + [H]	92.1
C-H	O=C1CCC(O)C[C]1CO + [H]	90.7
C-C	O=C1[CH]CC(O)CC1 + [CH2]O	81.3